## Calculated acidities (gas phase, 298.15 K, ±0.02 eV)

### O=C(O)N(S)c1ccc([N+](=O)[O-])cc1

| ion formed | atom | deprotonation enthalpy (eV) |
| --- | --- | --- |
| O=C(O)N([S-])c1ccc([N+](=O)[O-])cc1 | S | 13.471 |
| O=C([O-])N(S)c1ccc([N+](=O)[O-])cc1 | O | 13.773 |

### O=C(O)N([SiH3])[N+](=O)[O-]

| ion formed | atom | deprotonation enthalpy (eV) |
| --- | --- | --- |
| O=C([O-])N([SiH3])[N+](=O)[O-] | O | 13.988 |

### O=C(O)N(c1ccc(F)cc1)C(F)(F)F

| ion formed | atom | deprotonation enthalpy (eV) |
| --- | --- | --- |
| O=C([O-])N(c1ccc(F)cc1)C(F)(F)F | O | 14.092 |

### O=C(O)N(c1ccc(F)cc1)C1CC1

| ion formed | atom | deprotonation enthalpy (eV) |
| --- | --- | --- |
| O=C([O-])N(c1ccc(F)cc1)C1CC1 | O | 14.535 |

### O=C(O)N(c1ccc(F)cc1)c1ccco1

| ion formed | atom | deprotonation enthalpy (eV) |
| --- | --- | --- |
| O=C([O-])N(c1ccc(F)cc1)c1ccco1 | O | 14.297 |

### O=C(O)N(c1ccc(F)cc1)c1cccs1

| ion formed | atom | deprotonation enthalpy (eV) |
| --- | --- | --- |
| O=C([O-])N(c1ccc(F)cc1)c1cccs1 | O | 14.229 |

### O=C(O)NC(=O)O

| ion formed | atom | deprotonation enthalpy (eV) |
| --- | --- | --- |
| O=C([O-])NC(=O)O | O | 13.746 |
| O=C(O)[N-]C(=O)O | N | 14.465 |

### O=C(O)NC1CC1

| ion formed | atom | deprotonation enthalpy (eV) |
| --- | --- | --- |
| O=C([O-])NC1CC1 | O | 15.028 |
| O=C(O)[N-]C1CC1 | N | 15.452 |

### O=C(O)NCCO

| ion formed | atom | deprotonation enthalpy (eV) |
| --- | --- | --- |
| O=C([O-])NCCO | O | 14.597 |
| O=C(O)[N-]CCO | N | 15.199 |

### O=C(O)NCCl

| ion formed | atom | deprotonation enthalpy (eV) |
| --- | --- | --- |
| O=C([O-])NCCl | O | 14.533 |
| O=C(O)[N-]CCl | N | 15.153 |